Conformers (computed, isolated molecules, atoms numbered as in the SMILES, hydrogens last, ±0.4 kJ/mol)

**C#CCCC(=O)C(=O)CBr**

conformer	shape	ΔE (kJ/mol)
1	C2-C3-C4-C5 -179°; C3-C4-C5-O6 -1°; C4-C5-C7-O8 23°; C5-C7-C9-Br10 74°	0.00
2	C2-C3-C4-C5 70°; C3-C4-C5-O6 14°; C4-C5-C7-O8 -19°; C5-C7-C9-Br10 -75°	2.39
3	C2-C3-C4-C5 -63°; C3-C4-C5-O6 116°; C4-C5-C7-O8 -23°; C5-C7-C9-Br10 -78°	3.46
4	C2-C3-C4-C5 180°; C3-C4-C5-O6 0°; C4-C5-C7-O8 -1°; C5-C7-C9-Br10 -180°	4.24
5	C2-C3-C4-C5 -70°; C3-C4-C5-O6 -14°; C4-C5-C7-O8 5°; C5-C7-C9-Br10 179°	5.68

**C#CCCC(=O)C(=O)CC**

conformer	shape	ΔE (kJ/mol)
1	C2-C3-C4-C5 180°; C3-C4-C5-O6 0°; C4-C5-C7-O8 0°; C5-C7-C9-C10 -180°	0.00
2	C2-C3-C4-C5 71°; C3-C4-C5-O6 14°; C4-C5-C7-O8 -3°; C5-C7-C9-C10 180°	2.03
3	C2-C3-C4-C5 49°; C3-C4-C5-O6 -128°; C4-C5-C7-O8 22°; C5-C7-C9-C10 -178°	2.92
4	C2-C3-C4-C5 -51°; C3-C4-C5-O6 126°; C4-C5-C7-O8 -21°; C5-C7-C9-C10 178°	2.94